Distorted molecules, calculated positions (Å) and forces (eV/Å, ±0.009). Atoms in the order of the SMILES, hydrogens last

# O=C(/C=C/[C@@H](O)c1ccc([N+](=O)[O-])cc1)[N+](=O)[O-]

Energy above the relaxed shape: 2.568 eV

atom  x (Å)   y (Å)   z (Å)   Fx (eV/Å)  Fy (eV/Å)  Fz (eV/Å)
O1    4.057   1.043   -1.217  -2.492     -8.958     2.011
C2    3.664   -0.411  -0.891  2.109      6.536      -1.402
C3    2.349   -1.052  -0.925  1.087      0.953      -0.092
C4    1.297   -0.302  -1.266  -0.458     0.267      -0.141
C5    -0.106  -0.813  -1.336  0.025      -0.033     -0.007
O6    -0.088  -2.198  -1.062  0.027      0.002      -0.002
C7    -0.980  -0.047  -0.362  -0.009     0.019      0.027
C8    -1.888  0.902   -0.821  0.005      0.006      -0.049
C9    -2.683  1.609   0.072   -0.008     0.004      0.003
C10   -2.551  1.340   1.423   0.018      -0.001     -0.004
N11   -3.393  2.077   2.376   0.001      -0.008     0.005
O12   -4.170  2.902   1.922   -0.001     0.003      -0.007
O13   -3.261  1.816   3.562   0.001      -0.001     0.000
C14   -1.655  0.399   1.911   -0.014     0.011      0.016
C15   -0.864  -0.292  1.006   0.014      -0.022     0.013
N16   4.819   -1.369  -0.457  -0.236     1.130      -0.325
O17   5.943   -0.928  -0.541  -0.081     -0.097     0.004
O18   4.495   -2.480  -0.061  -0.166     0.246      -0.113
H19   2.263   -2.097  -0.685  0.130      -0.049     0.037
H20   1.438   0.748   -1.497  0.035      -0.018     0.011
H21   -0.478  -0.624  -2.350  0.016      0.013      -0.001
H22   -0.993  -2.517  -1.063  0.001      -0.013     0.002
H23   -1.982  1.089   -1.883  0.001      0.000      0.015
H24   -3.396  2.347   -0.261  -0.001     -0.001     0.003
H25   -1.588  0.227   2.973   0.004      0.001      -0.001
H26   -0.158  -1.032  1.358   -0.008     0.010      -0.006

# N#Cc1ccc(/C=C(/O)C2CC2)cc1

Energy above the relaxed shape: 1.209 eV

atom  x (Å)   y (Å)   z (Å)   Fx (eV/Å)  Fy (eV/Å)  Fz (eV/Å)
N1    1.409   -5.435  -0.906  -0.102     2.247      0.421
C2    1.353   -4.280  -0.667  0.263      -1.936     -0.437
C3    1.268   -2.880  -0.350  0.984      0.542      0.277
C4    0.123   -2.440  0.339   0.035      -0.506     -0.270
C5    -0.053  -1.125  0.677   2.089      1.681      -0.391
C6    0.986   -0.185  0.378   0.512      -0.796     0.154
C7    1.012   1.232   0.749   -0.328     -1.188     -0.837
C8    -0.069  1.988   0.763   -1.012     2.043      1.691
O9    0.121   3.294   1.250   -2.872     0.518      -1.075
C10   -1.507  1.733   0.499   0.306      -2.968     1.764
C11   -1.874  0.978   -0.786  0.216      -2.497     -0.039
C12   -2.104  2.365   -0.637  -3.035     5.699      -2.136
C13   2.163   -0.667  -0.231  -0.872     -0.903     -0.162
C14   2.372   -1.967  -0.612  -4.293     -1.573     1.272
H15   -0.645  -3.133  0.654   0.108      -0.246     -0.292
H16   -0.889  -0.769  1.217   -0.776     0.016      0.393
H17   1.954   1.738   0.879   0.204      -0.134     0.167
H18   -0.801  3.726   1.078   2.681      -0.797     0.587
H19   -2.213  1.431   1.344   1.350      0.833      -0.943
H20   -1.050  0.729   -1.413  0.480      -0.272     -0.227
H21   -2.659  0.203   -0.796  0.334      0.785      0.229
H22   -3.181  2.736   -0.466  1.768      -0.558     -0.505
H23   -1.500  3.122   -1.278  -1.005     -1.458     1.242
H24   2.914   -0.038  -0.557  1.335      1.769      -0.048
H25   3.198   -2.356  -1.097  1.629      -0.299     -0.835